## Enthalpies of homolysis of CCC1(C(=O)C2OCCC2C)CCCNCS1, computed (isolated molecules, 298.15 K, ±0.6 kcal/mol)

bond: radicals formed | enthalpy of homolysis (kcal/mol)
C-H: [CH2]C1CCOC1C(=O)C1(CC)CCCNCS1 + [H] | 102.3
C-H: [CH2]CC1(C(=O)C2OCCC2C)CCCNCS1 + [H] | 100.8
C-H: CCC1(C(=O)C2OC[CH]C2C)CCCNCS1 + [H] | 99.5
C-H: C[CH]C1(C(=O)C2OCCC2C)CCCNCS1 + [H] | 98.2
C-H: CCC1(C(=O)C2OCC[C]2C)CCCNCS1 + [H] | 97.4
C-H: CCC1(C(=O)C2OCCC2C)C[CH]CNCS1 + [H] | 97.2
C-H: CCC1(C(=O)C2OCCC2C)[CH]CCNCS1 + [H] | 95.6
C-H: CCC1(C(=O)C2O[CH]CC2C)CCCNCS1 + [H] | 95.5
N-H: CCC1(C(=O)C2OCCC2C)CCC[N]CS1 + [H] | 95.4
C-H: CCC1(C(=O)C2OCCC2C)CC[CH]NCS1 + [H] | 94.0
C-C: CCC1(C(=O)C2[CH]CCO2)CCCNCS1 + [CH3] | 90.1
C-C: [CH3] + [CH2]C1(C(=O)C2OCCC2C)CCCNCS1 | 88.2
C-H: CCC1(C(=O)C2OCCC2C)CCCN[CH]S1 + [H] | 85.8
C-H: CCC1(C(=O)[C]2OCCC2C)CCCNCS1 + [H] | 81.0
C-C: CCC1([C]=O)CCCNCS1 + CC1[CH]OCC1 | 77.8
C-C: CC[C]1CCCNCS1 + CC1CCOC1[C]=O | 73.9
C-C: [CH2]C + CC1CCOC1C(=O)[C]1CCCNCS1 | 68.2